Conformers (calculated, gas phase, atoms numbered as in the SMILES, hydrogens last, from a machine-learned potential, ±0.4 kJ/mol)

FC(F)[C@@H]1O[C@H]1C(F)(F)F:

conformer: shape | energy above the lowest (kJ/mol)
1: F1-C2-C4-O5 51°; O5-C6-C7-F8 44° | 0.0
2: F1-C2-C4-O5 -76°; O5-C6-C7-F8 -78° | 3.2

FC(F)[C@@H]1O[C@@H]1Cc1ccccc1:

1: F1-C2-C4-O5 -85°; O5-C6-C7-C8 -173°; C6-C7-C8-C9 86° | 0.0
2: F1-C2-C4-O5 -87°; O5-C6-C7-C8 83°; C6-C7-C8-C9 110° | 0.3
3: F1-C2-C4-O5 49°; O5-C6-C7-C8 -163°; C6-C7-C8-C9 92° | 6.6

FC(F)[C@@H]1O[C@@H]1F:

conformer: shape; energy above the lowest (kJ/mol)
1: F1-C2-C4-O5 -81°; 0.0
2: F1-C2-C4-O5 170°; 14.1

FC(F)[C@@H]1O[C@@H]1OC(F)(F)F:

conformer: shape | energy above the lowest (kJ/mol)
1: F1-C2-C4-O5 160°; O5-C6-O7-C8 95°; C6-O7-C8-F9 64° | 0.0
2: F1-C2-C4-O5 160°; O5-C6-O7-C8 172°; C6-O7-C8-F9 55° | 5.1
3: F1-C2-C4-O5 40°; O5-C6-O7-C8 95°; C6-O7-C8-F9 63° | 14.6
4: F1-C2-C4-O5 -87°; O5-C6-O7-C8 -162°; C6-O7-C8-F9 60° | 16.9

FC(F)[C@@H]1O[C@H]1OC(F)(F)F:

1: F1-C2-C4-O5 172°; O5-C6-O7-C8 -95°; C6-O7-C8-F9 59° | 0.0
2: F1-C2-C4-O5 45°; O5-C6-O7-C8 -93°; C6-O7-C8-F9 -180° | 3.1
3: F1-C2-C4-O5 55°; O5-C6-O7-C8 172°; C6-O7-C8-F9 -58° | 5.4
4: F1-C2-C4-O5 -83°; O5-C6-O7-C8 160°; C6-O7-C8-F9 178° | 6.5

F[C@@H]1O[C@H]1Oc1ccccc1:

1: O3-C4-O5-C6 -86°; C4-O5-C6-C7 20° | 0.0
2: O3-C4-O5-C6 165°; C4-O5-C6-C7 167° | 9.1